## Computed conformers (isolated molecules, atoms numbered as in the SMILES, hydrogens last, machine-learned potential, ±0.4 kJ/mol)

### CCO[C@@H]1SC[C@@H]2CC[C@@](O)(F)C[C@@]2(P(C)C)[C@H]1Cl

conformer: shape | relative energy (kJ/mol)
1: C1-C2-O3-C4 -177°; C2-O3-C4-S5 -70°; C9-C10-O11-H33 -101°; C13-C14-P15-C16 86°; O3 on C4 axial; C8 on C7 equatorial; C13 on C14 equatorial; P15 on C14 axial; Cl19 on C18 axial; C6 on C7 equatorial; O11 on C10 axial; F12 on C10 equatorial; P15 on C14 axial; C18 on C14 equatorial | 0.0
2: C1-C2-O3-C4 -179°; C2-O3-C4-S5 -64°; C9-C10-O11-H33 -176°; C13-C14-P15-C16 -31° | 15.2
3: C1-C2-O3-C4 72°; C2-O3-C4-S5 -113°; C9-C10-O11-H33 -176°; C13-C14-P15-C16 157° | 24.3
4: C1-C2-O3-C4 79°; C2-O3-C4-S5 -91°; C9-C10-O11-H33 -178°; C13-C14-P15-C16 83° | 26.8
5: C1-C2-O3-C4 179°; C2-O3-C4-S5 -86°; C9-C10-O11-H33 53°; C13-C14-P15-C16 77° | 27.1

### CCO[C@@H]1SC[C@@H]2CC[C@@](O)(F)C[C@]2(P(C)C)[C@@H]1Cl

1: C1-C2-O3-C4 -179°; C2-O3-C4-S5 -71°; C9-C10-O11-H33 -176°; C13-C14-P15-C16 88° | 0.0
2: C1-C2-O3-C4 -179°; C2-O3-C4-S5 -73°; C9-C10-O11-H33 45°; C13-C14-P15-C16 -34° | 1.7
3: C1-C2-O3-C4 -61°; C2-O3-C4-S5 -60°; C9-C10-O11-H33 -175°; C13-C14-P15-C16 -154° | 7.8
4: C1-C2-O3-C4 70°; C2-O3-C4-S5 -96°; C9-C10-O11-H33 -178°; C13-C14-P15-C16 -36° | 8.1
5: C1-C2-O3-C4 176°; C2-O3-C4-S5 -155°; C9-C10-O11-H33 -175°; C13-C14-P15-C16 -156° | 12.2

### CCO[C@@H]1SC[C@@H]2CC[C@](O)(F)C[C@]2(P(C)C)[C@H]1Cl

1: C1-C2-O3-C4 177°; C2-O3-C4-S5 -91°; C9-C10-O11-H33 -51°; C13-C14-P15-C16 74°; O3 on C4 equatorial; C8 on C7 axial; C13 on C14 equatorial; P15 on C14 axial; Cl19 on C18 equatorial; C6 on C7 equatorial; O11 on C10 equatorial; F12 on C10 axial; P15 on C14 equatorial; C18 on C14 axial | 0.0
2: C1-C2-O3-C4 -169°; C2-O3-C4-S5 72°; C9-C10-O11-H33 -51°; C13-C14-P15-C16 74°; O3 on C4 equatorial; C8 on C7 axial; C13 on C14 equatorial; P15 on C14 axial; Cl19 on C18 equatorial; C6 on C7 equatorial; O11 on C10 equatorial; F12 on C10 axial; P15 on C14 equatorial; C18 on C14 axial | 4.7
3: C1-C2-O3-C4 72°; C2-O3-C4-S5 -112°; C9-C10-O11-H33 179°; C13-C14-P15-C16 -42°; O3 on C4 equatorial; C8 on C7 axial; C13 on C14 equatorial; P15 on C14 axial; Cl19 on C18 equatorial; C6 on C7 equatorial; O11 on C10 equatorial; F12 on C10 axial; P15 on C14 equatorial; C18 on C14 axial | 16.7
4: C1-C2-O3-C4 175°; C2-O3-C4-S5 -87°; C9-C10-O11-H33 177°; C13-C14-P15-C16 -166°; O3 on C4 equatorial; C8 on C7 axial; C13 on C14 equatorial; P15 on C14 axial; Cl19 on C18 equatorial; C6 on C7 equatorial; O11 on C10 equatorial; F12 on C10 axial; P15 on C14 equatorial; C18 on C14 axial | 17.2
5: C1-C2-O3-C4 180°; C2-O3-C4-S5 -86°; C9-C10-O11-H33 -54°; C13-C14-P15-C16 66° | 21.8